Enthalpies of homolysis (computed, gas phase, 298.15 K, machine-learned potential, ±2 kJ/mol):

CSC1C=CNC=C1

bond	radicals formed	enthalpy of homolysis (kJ/mol)
C-S	C[S] + [CH]1C=CNC=C1	204
C-H	CS[C]1C=CNC=C1 + [H]	309
C-S	[CH3] + [S]C1C=CNC=C1	314
N-H	CSC1C=C[N]C=C1 + [H]	346
C-H	[CH2]SC1C=CNC=C1 + [H]	395
C-H	CSC1C=[C]NC=C1 + [H]	469
C-H	CSC1[C]=CNC=C1 + [H]	479

ClC1C=CNC=C1

bond	radicals formed	enthalpy of homolysis (kJ/mol)
C-Cl	[Cl] + [CH]1C=CNC=C1	257
C-H	Cl[C]1C=CNC=C1 + [H]	323
N-H	ClC1C=C[N]C=C1 + [H]	362
C-H	ClC1C=[C]NC=C1 + [H]	474
C-H	ClC1[C]=CNC=C1 + [H]	481

FC(F)(F)OC1C=CNC=C1

bond	radicals formed	enthalpy of homolysis (kJ/mol)
C-O	[O]C(F)(F)F + [CH]1C=CNC=C1	318
C-H	FC(F)(F)O[C]1C=CNC=C1 + [H]	329
N-H	FC(F)(F)OC1C=C[N]C=C1 + [H]	373
C-O	F[C](F)F + [O]C1C=CNC=C1	448
C-H	FC(F)(F)OC1C=[C]NC=C1 + [H]	474
C-H	FC(F)(F)OC1[C]=CNC=C1 + [H]	481
C-F	[F] + F[C](F)OC1C=CNC=C1	536

FC(F)C1C=CNC=C1

bond	radicals formed	enthalpy of homolysis (kJ/mol)
C-C	F[CH]F + [CH]1C=CNC=C1	287
C-H	FC(F)[C]1C=CNC=C1 + [H]	303
N-H	FC(F)C1C=C[N]C=C1 + [H]	349
C-H	F[C](F)C1C=CNC=C1 + [H]	428
C-H	FC(F)C1C=[C]NC=C1 + [H]	473
C-H	FC(F)C1[C]=CNC=C1 + [H]	478
C-F	[F] + F[CH]C1C=CNC=C1	512

FC1C=CNC=C1

bond	radicals formed	enthalpy of homolysis (kJ/mol)
C-H	F[C]1C=CNC=C1 + [H]	338
N-H	FC1C=C[N]C=C1 + [H]	373
C-F	[F] + [CH]1C=CNC=C1	381
C-H	FC1C=[C]NC=C1 + [H]	473
C-H	FC1[C]=CNC=C1 + [H]	479

FCC1C=CNC=C1

bond	radicals formed	enthalpy of homolysis (kJ/mol)
C-C	[CH2]F + [CH]1C=CNC=C1	268
C-H	FC[C]1C=CNC=C1 + [H]	297
N-H	FCC1C=C[N]C=C1 + [H]	344
C-H	F[CH]C1C=CNC=C1 + [H]	418
C-H	FCC1C=[C]NC=C1 + [H]	467
C-H	FCC1[C]=CNC=C1 + [H]	474
C-F	[F] + [CH2]C1C=CNC=C1	477

Fc1ccc(C2C=CNC=C2)cc1

bond	radicals formed	enthalpy of homolysis (kJ/mol)
C-H	Fc1ccc([C]2C=CNC=C2)cc1 + [H]	278
C-C	Fc1cc[c]cc1 + [CH]1C=CNC=C1	318
N-H	Fc1ccc(C2C=C[N]C=C2)cc1 + [H]	343
C-H	Fc1ccc(C2C=[C]NC=C2)cc1 + [H]	471
C-H	Fc1ccc(C2[C]=CNC=C2)cc1 + [H]	475
C-H	Fc1c[c]c(C2C=CNC=C2)cc1 + [H]	475
C-H	Fc1[c]cc(C2C=CNC=C2)cc1 + [H]	479
C-F	[F] + [c]1ccc(C2C=CNC=C2)cc1	530

N#CCC1C=CNC=C1

bond	radicals formed	enthalpy of homolysis (kJ/mol)
C-C	[CH2]C#N + [CH]1C=CNC=C1	236
C-H	N#CC[C]1C=CNC=C1 + [H]	306
N-H	N#CCC1C=C[N]C=C1 + [H]	349
C-H	N#C[CH]C1C=CNC=C1 + [H]	394
C-H	N#CCC1C=[C]NC=C1 + [H]	468
C-H	N#CCC1[C]=CNC=C1 + [H]	477
C-C	[C]#N + [CH2]C1C=CNC=C1	514